Bonds broken and formed (calculated, gas phase, 298.15 K, bond dissociation enthalpies in kcal/mol, from a machine-learned potential, ±0.5 kcal/mol)

CCOC(=O)NCN + [H][H] (hydrogen) -> NCN + CCOC=O: ΔH 7.2 kcal/mol
  broken: N-C in CCOC(=O)NCN 101.8, H-H in [H][H] (hydrogen) 104.1
  formed: N-H in NCN 99.8, C-H in CCOC=O 98.9